# Electron affinities of radicals, computed (isolated molecules, 298.15 K, ±0.5 kcal/mol)

radical	anion	electron affinity (kcal/mol)
COC(=O)C(CO)OP([O])(=O)O	COC(=O)C(CO)OP(=O)([O-])O	106.3
C=C[C]1CC(C#N)OC1=O	C=C[C-]1CC(C#N)OC1=O	54.7
C=CC1C[C](C#N)OC1=O	C=CC1C[C-](C#N)OC1=O	42.9
[CH2]C(=O)Nc1ccc([N+](=O)[O-])cn1	[CH2-]C(=O)Nc1ccc([N+](=O)[O-])cn1	60.5
CC(=O)[N]c1ccc([N+](=O)[O-])cn1	CC(=O)[N-]c1ccc([N+](=O)[O-])cn1	84.6